Calculated conformers (gas phase, atoms numbered as in the SMILES, hydrogens last, machine-learned potential, ±0.004 eV)

**CCCCCN(C)C(C)(C)NN(c1nnns1)C(F)F**

{"conformer": "1", "shape": "C1-C2-C3-C4 -63°; C2-C3-C4-C5 -174°; C3-C4-C5-N6 -166°; C4-C5-N6-C7 -72°; C5-N6-C8-C9 44°", "relative_energy_ev": 0.000}
{"conformer": "2", "shape": "C1-C2-C3-C4 179°; C2-C3-C4-C5 -70°; C3-C4-C5-N6 -60°; C4-C5-N6-C7 120°; C5-N6-C8-C9 47°", "relative_energy_ev": 0.130}
{"conformer": "3", "shape": "C1-C2-C3-C4 60°; C2-C3-C4-C5 -94°; C3-C4-C5-N6 -176°; C4-C5-N6-C7 88°; C5-N6-C8-C9 174°", "relative_energy_ev": 0.157}
{"conformer": "4", "shape": "C1-C2-C3-C4 65°; C2-C3-C4-C5 176°; C3-C4-C5-N6 -60°; C4-C5-N6-C7 112°; C5-N6-C8-C9 174°", "relative_energy_ev": 0.158}
{"conformer": "5", "shape": "C1-C2-C3-C4 -66°; C2-C3-C4-C5 179°; C3-C4-C5-N6 -102°; C4-C5-N6-C7 61°; C5-N6-C8-C9 -87°", "relative_energy_ev": 0.183}

**CCCCOCOc1cc(NN)c(Br)cc1C(F)F**

{"conformer": "1", "shape": "C1-C2-C3-C4 -61°; C2-C3-C4-O5 -59°; C3-C4-O5-C6 179°; C4-O5-C6-O7 66°; O5-C6-O7-C8 70°", "relative_energy_ev": 0.000}
{"conformer": "2", "shape": "C1-C2-C3-C4 -62°; C2-C3-C4-O5 -59°; C3-C4-O5-C6 177°; C4-O5-C6-O7 65°; O5-C6-O7-C8 70°", "relative_energy_ev": 0.015}
{"conformer": "3", "shape": "C1-C2-C3-C4 -58°; C2-C3-C4-O5 -59°; C3-C4-O5-C6 171°; C4-O5-C6-O7 -71°; O5-C6-O7-C8 165°", "relative_energy_ev": 0.070}
{"conformer": "4", "shape": "C1-C2-C3-C4 -179°; C2-C3-C4-O5 66°; C3-C4-O5-C6 -175°; C4-O5-C6-O7 71°; O5-C6-O7-C8 -171°", "relative_energy_ev": 0.092}
{"conformer": "5", "shape": "C1-C2-C3-C4 54°; C2-C3-C4-O5 49°; C3-C4-O5-C6 68°; C4-O5-C6-O7 159°; O5-C6-O7-C8 77°", "relative_energy_ev": 0.207}

**CCCCOc1cccc(S)c1**

{"conformer": "1", "shape": "C1-C2-C3-C4 -180°; C2-C3-C4-O5 65°; C3-C4-O5-C6 -180°; C4-O5-C6-C7 -179°; C9-C10-S11-H25 2°", "relative_energy_ev": 0.000}
{"conformer": "2", "shape": "C1-C2-C3-C4 180°; C2-C3-C4-O5 -65°; C3-C4-O5-C6 176°; C4-O5-C6-C7 2°; C9-C10-S11-H25 -1°", "relative_energy_ev": 0.003}